Enthalpies of isomers of C8H14F2N4O2 (calculated, isolated molecules, 298.15 K, machine-learned potential, ±1.1 kJ/mol)

isomer: enthalpy above the lowest of these (kJ/mol)
- CCO[C@H](O)C[C@H](C)C(F)(F)c1nnn[nH]1: 9
- CCO[C@H](O)C[C@@H](C)C(F)(F)c1nnn[nH]1: 0